Relaxed molecules, computed positions (Å). Atoms in no particular order

atom x y z
H1 -0.342 0.883 -1.621
H2 0.397 -1.430 1.539
F3 0.077 2.214 2.068
F4 2.208 2.030 1.912
H5 -1.940 -1.074 -1.494
C6 1.071 1.369 1.766
C7 -0.932 -1.184 -1.890
H8 -0.574 -2.178 -1.631
H9 -1.468 0.952 0.589
C10 0.061 -0.150 0.177
H11 -0.982 -1.108 -2.974
O12 0.534 -1.360 0.589
C13 -0.008 -0.115 -1.333
O14 1.001 0.920 0.508
O15 -1.149 0.074 0.817
H16 1.007 -0.237 -1.707
F17 1.040 0.395 2.686

Bonds of each atom but hydrogen, with their lengths:
F3: C6 1.339
F4: C6 1.323
C6: F3 1.339, F4 1.323, O14 1.338, F17 1.340
C7: H5 1.089, H8 1.088, H11 1.088, C13 1.519
C10: O12 1.363, C13 1.512, O14 1.462, O15 1.387
O12: H2 0.962, C10 1.363
C13: H1 1.091, C7 1.519, C10 1.512, H16 1.089
O14: C6 1.338, C10 1.462
O15: H9 0.962, C10 1.387
F17: C6 1.340

SMILES: CCC(O)(O)OC(F)(F)F

Atoms in the order of the SMILES: C7, C13, C10, O12, O15, O14, C6, F4, F17, F3

atom x y z
H1 -2.586 -1.594 -0.153
C2 0.060 -1.348 -3.190
C3 -2.437 -0.557 -0.445
O4 0.635 2.094 4.499
S5 1.265 0.808 4.534
H6 -0.689 1.339 2.541
O7 -1.836 0.152 0.673
C8 -0.725 -1.467 -2.053
H9 3.011 1.568 3.149
H10 -0.954 1.714 -4.222
H11 0.993 -1.175 3.127
C12 -0.322 0.329 2.420
C13 -1.600 -0.448 -1.679
C14 0.621 -0.163 3.217
H15 -2.344 1.496 -2.205
H16 -0.651 -2.352 -1.439
N17 0.737 -0.104 -5.156
O18 1.217 0.005 5.719
O19 -0.558 -1.655 1.115
H20 0.730 -2.151 -3.470
H21 0.920 0.838 -5.462
C22 -0.897 -0.520 1.343
H23 3.420 0.031 3.986
H24 -3.396 -0.065 -0.572
C25 2.957 1.009 4.078
H26 1.567 -0.671 -5.176
C27 -0.006 -0.199 -3.981
H28 3.417 1.569 4.889
C29 -1.668 0.695 -2.475
C30 -0.884 0.823 -3.611

Bonds of each atom but hydrogen, with their lengths:
C2: C8 1.387, H20 1.083, C27 1.397
C3: H1 1.088, O7 1.454, C13 1.495, H24 1.085
O4: S5 1.432
S5: O4 1.432, C14 1.758, O18 1.432, C25 1.764
O7: C3 1.454, C22 1.335
C8: C2 1.387, C13 1.394, H16 1.080
C12: H6 1.081, C14 1.329, C22 1.487
C13: C3 1.495, C8 1.394, C29 1.395
C14: S5 1.758, H11 1.082, C12 1.329
N17: H21 1.007, H26 1.005, C27 1.393
O18: S5 1.432
O19: C22 1.206
C22: O7 1.335, C12 1.487, O19 1.206
C25: S5 1.764, H9 1.086, H23 1.086, H28 1.088
C27: C2 1.397, N17 1.393, C30 1.397
C29: C13 1.395, H15 1.082, C30 1.386
C30: H10 1.083, C27 1.397, C29 1.386

Double bonds: O4=S5, S5=O18, C12=C14, O19=C22
Aromatic bonds: C2:C8, C2:C27, C8:C13, C13:C29, C27:C30, C29:C30

C14=C12 E: S5 and C22 on opposite sides

SMILES: CS(=O)(=O)/C=C/C(=O)OCc1ccc(N)cc1

Atoms in the order of the SMILES: C25, S5, O4, O18, C14, C12, C22, O19, O7, C3, C13, C8, C2, C27, N17, C30, C29

atom x y z
C1 0.623 -1.977 -0.338
H2 -1.207 0.780 -1.468
H3 -1.251 0.469 0.993
C4 -1.110 1.465 0.573
C5 -0.508 1.337 -0.841
H6 -2.097 1.914 0.475
H7 0.566 1.833 1.678
H8 1.477 -3.792 0.300
N9 -0.341 2.254 1.519
H10 0.302 -3.937 -1.009
H11 -0.163 3.177 1.147
C12 0.804 0.608 -0.805
S13 2.244 1.365 -0.951
H14 -0.252 -3.624 0.635
C15 0.535 -3.408 -0.086
C16 0.727 -0.790 -0.556
H17 -0.351 2.327 -1.266

Bonds of each atom but hydrogen, with their lengths:
C1: C15 1.456, C16 1.211
C4: H3 1.090, C5 1.542, H6 1.089, N9 1.452
C5: H2 1.092, C4 1.542, C12 1.501, H17 1.089
N9: C4 1.452, H7 1.013, H11 1.011
C12: C5 1.501, S13 1.633, C16 1.422
S13: C12 1.633
C15: C1 1.456, H8 1.088, H10 1.089, H14 1.089
C16: C1 1.211, C12 1.422

Double bond: C12=S13
Triple bond: C1#C16

SMILES: CC#CC(=S)CCN

Atoms in the order of the SMILES: C15, C1, C16, C12, S13, C5, C4, N9

atom x y z
H1 2.802 -1.629 -1.589
O2 -2.566 1.683 1.276
H3 2.227 -2.798 -0.426
H4 3.155 0.001 1.446
O5 0.154 -1.329 -1.544
C6 -1.771 0.424 -0.558
C7 0.404 -0.686 -0.539
C8 2.667 -1.807 -0.523
C9 -0.630 0.181 0.089
C10 1.763 -0.770 0.068
H11 -0.466 0.604 1.067
H12 1.508 0.822 1.452
H13 -3.827 0.762 -0.071
H14 3.637 -1.794 -0.031
H15 -1.938 0.002 -1.540
Br16 -3.110 2.814 -1.225
H17 -3.303 2.202 1.605
C18 -2.861 1.257 0.001
C19 2.153 0.060 1.044

Bonds of each atom but hydrogen, with their lengths:
O2: H17 0.960, C18 1.376
O5: C7 1.219
C6: C9 1.334, H15 1.082, C18 1.481
C7: O5 1.219, C9 1.488, C10 1.491
C8: H1 1.089, H3 1.089, C10 1.497, H14 1.088
C9: C6 1.334, C7 1.488, H11 1.078
C10: C7 1.491, C8 1.497, C19 1.339
Br16: C18 1.997
C18: O2 1.376, C6 1.481, H13 1.088, Br16 1.997
C19: H4 1.081, C10 1.339, H12 1.078

Double bonds: O5=C7, C6=C9, C10=C19

C18 [C@@H]: H13, O2, Br16 clockwise seen from C6
C9=C6 E: C7 and C18 on opposite sides

SMILES: C=C(C)C(=O)/C=C/[C@@H](O)Br

Atoms in the order of the SMILES: C19, C10, C8, C7, O5, C9, C6, C18, O2, Br16